Conformers, calculated (gas phase, atoms numbered as in the SMILES, hydrogens last, ±0.1 kcal/mol):

CC(=O)[C@@H]1CC[C@H](c2ccc(N)cc2)C1=O

conformer  shape                                                      energy above the lowest (kcal/mol)
1          C1-C2-C4-C5 -166°; C6-C7-C8-C9 -60°; C10-C11-N12-H28 -28°  0.00
2          C1-C2-C4-C5 -169°; C6-C7-C8-C9 172°; C10-C11-N12-H28 156°  0.56
3          C1-C2-C4-C5 -168°; C6-C7-C8-C9 -5°; C10-C11-N12-H28 -156°  1.07
4          C1-C2-C4-C5 -163°; C6-C7-C8-C9 -82°; C10-C11-N12-H28 26°   1.28

O=C(C[C@@H]1CO1)Oc1ccccc1

conformer  shape                                                                 energy above the lowest (kcal/mol)
1          O1-C2-C3-C4 -72°; C2-C3-C4-C5 37°; O1-C2-O7-C8 6°; C2-O7-C8-C9 78°    0.00
2          O1-C2-C3-C4 -4°; C2-C3-C4-C5 -95°; O1-C2-O7-C8 -1°; C2-O7-C8-C9 120°  0.01
3          O1-C2-C3-C4 21°; C2-C3-C4-C5 152°; O1-C2-O7-C8 0°; C2-O7-C8-C9 121°   0.03
4          O1-C2-C3-C4 3°; C2-C3-C4-C5 -96°; O1-C2-O7-C8 0°; C2-O7-C8-C9 126°    0.05

COC[C@@H](CO)c1ccco1

conformer  shape                                                                                                                       energy above the lowest (kcal/mol)
1          C1-O2-C3-C4 -178°; O2-C3-C4-C5 57°; C3-C4-C5-O6 -73°; C4-C5-O6-H20 49°; C3-C4-C7-C8 120°; hydrogen bond O6-H···O2 1.97 Å    0.00
2          C1-O2-C3-C4 -178°; O2-C3-C4-C5 -59°; C3-C4-C5-O6 69°; C4-C5-O6-H20 -43°; C3-C4-C7-C8 -119°; hydrogen bond O6-H···O2 1.96 Å  0.40
3          C1-O2-C3-C4 78°; O2-C3-C4-C5 57°; C3-C4-C5-O6 -68°; C4-C5-O6-H20 54°; C3-C4-C7-C8 122°; hydrogen bond O6-H···O2 2.00 Å      0.92
4          C1-O2-C3-C4 -173°; O2-C3-C4-C5 63°; C3-C4-C5-O6 57°; C4-C5-O6-H20 56°; C3-C4-C7-C8 116°                                     0.93
5          C1-O2-C3-C4 176°; O2-C3-C4-C5 168°; C3-C4-C5-O6 55°; C4-C5-O6-H20 55°; C3-C4-C7-C8 114°                                     1.42

NC(=O)[C@@H]1CCC[C@@H](O)N1

conformer  shape                                                                                        energy above the lowest (kcal/mol)
1          H11-N1-C2-O3 8°; N1-C2-C4-C5 99°; C7-C8-O9-H21 -172°; C2 on C4 equatorial; O9 on C8 axial    0.00
2          H11-N1-C2-O3 6°; N1-C2-C4-C5 100°; C7-C8-O9-H21 49°; C2 on C4 equatorial; O9 on C8 axial     0.06
3          H11-N1-C2-O3 7°; N1-C2-C4-C5 102°; C7-C8-O9-H21 -59°; C2 on C4 equatorial; O9 on C8 axial    0.13
4          H11-N1-C2-O3 -6°; N1-C2-C4-C5 -23°; C7-C8-O9-H21 -178°; C2 on C4 equatorial; O9 on C8 axial  1.24
5          H11-N1-C2-O3 -167°; N1-C2-C4-C5 -22°; C7-C8-O9-H21 46°; C2 on C4 equatorial; O9 on C8 axial  2.98

C=CO[C@@H](/C=C/CO)c1ccc(C)cc1

conformer  shape                                                                                      energy above the lowest (kcal/mol)
1          C1-C2-O3-C4 4°; C2-O3-C4-C5 162°; O3-C4-C5-C6 131°; C5-C6-C7-O8 121°; C6-C7-O8-H24 -55°    0.00
2          C1-C2-O3-C4 4°; C2-O3-C4-C5 162°; O3-C4-C5-C6 128°; C5-C6-C7-O8 5°; C6-C7-O8-H24 60°       0.12
3          C1-C2-O3-C4 3°; C2-O3-C4-C5 165°; O3-C4-C5-C6 -1°; C5-C6-C7-O8 -6°; C6-C7-O8-H24 -62°      0.38
4          C1-C2-O3-C4 -1°; C2-O3-C4-C5 77°; O3-C4-C5-C6 -132°; C5-C6-C7-O8 118°; C6-C7-O8-H24 -56°   0.94
5          C1-C2-O3-C4 172°; C2-O3-C4-C5 168°; O3-C4-C5-C6 129°; C5-C6-C7-O8 -121°; C6-C7-O8-H24 56°  1.42

C=CO[C@@H](/C=C\CO)c1ccc(C)cc1

conformer  shape                                                                                     energy above the lowest (kcal/mol)
1          C1-C2-O3-C4 3°; C2-O3-C4-C5 166°; O3-C4-C5-C6 -151°; C5-C6-C7-O8 -103°; C6-C7-O8-H24 53°  0.00
2          C1-C2-O3-C4 -6°; C2-O3-C4-C5 78°; O3-C4-C5-C6 18°; C5-C6-C7-O8 52°; C6-C7-O8-H24 -71°     0.48
3          C1-C2-O3-C4 -6°; C2-O3-C4-C5 78°; O3-C4-C5-C6 18°; C5-C6-C7-O8 53°; C6-C7-O8-H24 -72°     0.50
4          C1-C2-O3-C4 6°; C2-O3-C4-C5 80°; O3-C4-C5-C6 -127°; C5-C6-C7-O8 121°; C6-C7-O8-H24 -51°   0.72
5          C1-C2-O3-C4 3°; C2-O3-C4-C5 166°; O3-C4-C5-C6 -138°; C5-C6-C7-O8 142°; C6-C7-O8-H24 174°  1.41